Distorted molecules: computed positions (Å) and forces (meV/Å, ±9); atoms in the order of the SMILES, hydrogens last

N#CC/N=C\c1ccncc1

Energy above the relaxed shape: 10417 meV

18
positions, forces
N -2.873 2.818 -0.233 9907 -1957 5651
C -1.709 2.566 0.414 -12248 2613 -7771
C -0.547 2.047 0.928 2239 1335 5976
N 0.655 2.149 0.197 -13904 24410 14467
C 1.174 1.444 -0.371 11787 -23339 -13362
C 0.688 0.045 -0.177 -1654 -9854 -2733
C 1.678 -1.275 -0.042 -8214 718 -1034
C 1.171 -2.570 -0.082 -2441 3887 -832
N -0.204 -2.924 -0.333 11275 -9443 3115
C -0.871 -2.036 -0.564 -13691 12495 -1751
C -0.652 -0.548 -0.553 7051 -817 1959
H -0.722 1.057 1.396 77 473 -218
H -0.514 2.928 2.017 446 -2550 -2752
H 1.986 1.324 -1.050 1444 1629 -551
H 2.592 -1.032 0.135 5818 856 1124
H 1.666 -3.420 0.027 2944 -3033 620
H -2.067 -2.291 -0.522 2433 812 -866
H -1.291 0.188 -0.780 -3269 1765 -1040

O=C(O)C/C=C/C=C/F

Energy above the relaxed shape: 265 meV

16
positions, forces
O -1.502 2.528 -0.267 2009 177 603
C -0.351 2.549 0.172 -2556 210 -108
O 0.138 3.578 0.881 -662 842 -43
C 0.644 1.463 0.052 360 -496 -864
C 0.062 0.208 -0.527 565 -1275 1362
C 0.252 -1.026 0.037 260 3318 -315
C -0.288 -2.183 -0.524 244 -3768 1447
C -0.062 -3.406 0.055 -801 741 -1341
F -0.578 -4.551 -0.467 93 703 60
H -0.572 4.260 0.915 634 -668 -53
H 1.393 1.868 -0.646 95 -113 209
H 1.143 1.307 1.009 -46 -32 -77
H -0.546 0.276 -1.399 -270 240 -530
H 0.829 -1.054 0.945 166 -343 198
H -0.936 -2.170 -1.354 -492 231 -965
H 0.493 -3.638 0.935 401 232 417

CP(C)/C=C\OP(=O)(O)O

Energy above the relaxed shape: 997 meV

20
positions, forces
C -1.550 -1.264 0.799 -1100 -416 603
P -0.955 0.325 0.148 92 -297 37
C -2.466 0.946 -0.614 -1502 -645 -2070
C -0.109 -0.231 -1.338 4185 59 -739
C 1.307 -0.150 -1.551 -7664 -358 748
O 2.137 0.398 -0.732 2488 1626 978
P 2.225 0.233 0.809 -1021 -2162 4176
O 1.718 -1.117 1.294 697 3105 -1248
O 1.666 1.590 1.504 -1108 -1776 -1069
O 3.737 0.454 1.141 409 514 -309
H -2.292 -1.075 1.650 1065 -370 -1130
H -0.692 -1.841 1.137 0 159 318
H -2.032 -1.873 0.006 18 487 398
H -3.221 1.211 0.129 151 -25 -31
H -2.960 0.188 -1.364 928 1067 1517
H -2.270 1.823 -1.248 73 -86 424
H -0.648 -0.676 -2.163 -170 -56 -33
H 1.697 -0.367 -2.463 1157 -845 -2417
H 0.652 1.521 1.456 1587 125 -93
H 4.257 -0.343 1.262 -285 -106 -63

C=C/C=C(\C)C(=O)c1ccc(C#N)cc1

Energy above the relaxed shape: 510 meV

26
positions, forces
C 2.438 0.831 -2.961 -26 8 26
C 1.626 1.616 -2.239 -49 -55 -31
C 0.689 1.073 -1.275 447 84 -386
C -0.180 1.774 -0.516 1024 -28 -495
C -0.359 3.262 -0.553 -152 -77 109
C -1.051 1.002 0.312 -6489 3338 1971
O -2.198 1.598 0.671 4253 -2213 -1291
C -0.885 -0.341 0.817 936 -849 -8
C 0.379 -0.753 1.244 39 -328 110
C 0.564 -2.032 1.749 43 4 55
C -0.517 -2.913 1.809 81 -39 24
C -0.322 -4.243 2.313 -4 58 -28
N -0.161 -5.315 2.719 2 -35 12
C -1.784 -2.507 1.386 -27 96 17
C -1.965 -1.220 0.908 -180 61 -32
H 3.131 1.247 -3.676 24 2 -11
H 2.422 -0.244 -2.847 -3 -9 -5
H 1.664 2.687 -2.380 1 12 4
H 0.687 -0.008 -1.192 27 13 15
H -1.332 3.509 -0.974 -8 -12 5
H 0.413 3.751 -1.138 32 -41 -16
H -0.345 3.667 0.457 -12 -20 2
H 1.213 -0.069 1.199 10 9 -16
H 1.536 -2.352 2.095 -13 -5 0
H -2.613 -3.197 1.441 3 21 -1
H -2.943 -0.876 0.603 41 2 -31

OB(O)C[C@H](O)Br

Energy above the relaxed shape: 220 meV

13
positions, forces
O -1.114 1.297 0.701 953 -5211 -3239
B 0.051 1.094 -0.048 -774 679 764
O 0.901 2.153 -0.077 118 -117 -118
C 0.273 -0.275 -0.808 -226 24 125
C -0.051 -1.482 0.054 21 -16 24
O -1.343 -1.541 0.495 11 66 -12
Br 1.239 -1.449 1.602 -8 0 -9
H -1.161 2.065 1.135 -108 4498 2450
H 1.717 1.978 -0.544 16 20 -9
H 1.292 -0.368 -1.178 14 41 14
H -0.397 -0.317 -1.674 3 4 -1
H 0.187 -2.427 -0.418 1 -6 -12
H -1.599 -0.659 0.796 -23 19 23

COc1ccc([C@H]2C(=O)N[C@@H]2C=O)cc1

Energy above the relaxed shape: 538 meV

26
positions, forces
C -1.166 3.617 2.633 257 1598 -370
O -1.600 2.328 2.507 -637 -2845 -565
C -1.065 1.510 1.513 1116 2428 117
C -0.085 2.040 0.641 -870 -1972 -81
C 0.403 1.166 -0.352 -870 -953 716
C -0.056 -0.146 -0.445 -934 -711 793
C 0.423 -1.092 -1.523 1071 286 874
C 1.902 -0.926 -2.002 -178 -636 859
O 2.608 -0.044 -2.411 -330 -312 -55
N 2.146 -2.244 -1.644 1338 672 -970
C 0.887 -2.548 -1.068 -861 1081 937
C 0.106 -3.635 -1.717 1925 1065 -2403
O -0.632 -4.358 -1.167 -1987 -1737 1589
C -1.045 -0.634 0.498 2500 783 -2989
C -1.513 0.188 1.426 -798 2145 1658
H -1.708 4.036 3.478 -36 47 -58
H -1.400 4.217 1.725 245 -241 506
H -0.100 3.679 2.860 97 14 -144
H 0.261 3.043 0.676 126 514 179
H 1.141 1.436 -1.050 781 711 -651
H -0.207 -1.139 -2.377 -869 7 -730
H 3.028 -2.723 -1.613 70 -186 64
H 0.882 -2.658 0.028 -17 -9 -343
H 0.295 -3.734 -2.829 -86 204 504
H -1.425 -1.593 0.359 -532 -1527 4
H -2.290 -0.071 2.097 -523 -426 560